Conformers (computed, gas phase, atoms numbered as in the SMILES, hydrogens last, machine-learned potential, ±0.4 kJ/mol):

CC(=O)C[C@@H](Cl)CN

conformer: shape | relative energy (kJ/mol)
1: C1-C2-C4-C5 168°; C2-C4-C5-Cl6 171°; C4-C5-C7-N8 -54°; C5-C7-N8-H17 -71° | 0.00
2: C1-C2-C4-C5 147°; C2-C4-C5-Cl6 160°; C4-C5-C7-N8 50°; C5-C7-N8-H17 66° | 2.42
3: C1-C2-C4-C5 173°; C2-C4-C5-Cl6 166°; C4-C5-C7-N8 177°; C5-C7-N8-H17 56° | 2.98
4: C1-C2-C4-C5 106°; C2-C4-C5-Cl6 -68°; C4-C5-C7-N8 54°; C5-C7-N8-H17 154° | 3.07
5: C1-C2-C4-C5 -123°; C2-C4-C5-Cl6 66°; C4-C5-C7-N8 179°; C5-C7-N8-H17 -59° | 4.49

CC(=O)C[C@@H](Cl)CP(C)C

1: C1-C2-C4-C5 154°; C2-C4-C5-Cl6 154°; C4-C5-C7-P8 55°; C5-C7-P8-C9 178° | 0.00
2: C1-C2-C4-C5 163°; C2-C4-C5-Cl6 176°; C4-C5-C7-P8 -46°; C5-C7-P8-C9 170° | 3.84
3: C1-C2-C4-C5 172°; C2-C4-C5-Cl6 168°; C4-C5-C7-P8 175°; C5-C7-P8-C9 99° | 5.84
4: C1-C2-C4-C5 -122°; C2-C4-C5-Cl6 62°; C4-C5-C7-P8 63°; C5-C7-P8-C9 161° | 8.79
5: C1-C2-C4-C5 174°; C2-C4-C5-Cl6 171°; C4-C5-C7-P8 -52°; C5-C7-P8-C9 -164° | 9.13

CC(=O)C[C@@H](Cl)Cc1ccc([N+](=O)[O-])cc1

1: C1-C2-C4-C5 168°; C2-C4-C5-Cl6 174°; C4-C5-C7-C8 -46°; C5-C7-C8-C9 -82°; C10-C11-N12-O13 -1° | 0.00
2: C1-C2-C4-C5 168°; C2-C4-C5-Cl6 174°; C4-C5-C7-C8 -46°; C5-C7-C8-C9 97°; C10-C11-N12-O13 0° | 0.03
3: C1-C2-C4-C5 179°; C2-C4-C5-Cl6 166°; C4-C5-C7-C8 169°; C5-C7-C8-C9 -75°; C10-C11-N12-O13 180° | 1.10
4: C1-C2-C4-C5 112°; C2-C4-C5-Cl6 -60°; C4-C5-C7-C8 64°; C5-C7-C8-C9 -101°; C10-C11-N12-O13 -2° | 2.68
5: C1-C2-C4-C5 -144°; C2-C4-C5-Cl6 69°; C4-C5-C7-C8 65°; C5-C7-C8-C9 73°; C10-C11-N12-O13 2° | 4.87